Computed forces (±9 kJ/mol/nm), one bond to hydrogen stretched or pressed. Atoms in the order of the SMILES, hydrogens last

molecule                        bond     relaxed length (nm)  length (nm)  force on H, away from its neighbour (kJ/mol/nm)  energy above the relaxed shape (kJ/mol)
COC(C[S@](C)=O)(OC)[Si](C)(C)C  C11–H26  0.1091               0.1200       -2531                                            15.2
FC(F)(F)c1ccc([C@H]2COO2)cc1    C10–H18  0.1087               0.0999       3653                                             14.7